Distorted molecules: calculated positions (Å), displacements from the relaxed shape (Å), forces (eV/Å, ±0.009) and work on the way back, half of force times distance (eV); atoms in the order of the SMILES, hydrogens last

Nc1ccc(C2=C[C@H]2c2ccc(N)cc2)cc1

atom x y z dx dy dz Fx Fy Fz work
N1 -3.48 0.79 3.97 0.07 0.03 -0.02 -4.19 0.70 4.25 0.18
C2 -2.62 0.15 3.22 -0.05 0.00 0.01 4.59 0.31 -1.69 0.12
C3 -1.47 0.84 2.77 -0.01 -0.04 0.00 -0.40 4.52 1.89 0.09
C4 -0.50 0.32 2.01 0.01 0.03 0.06 -2.79 -4.21 -0.54 0.09
C5 -0.70 -1.02 1.54 -0.05 0.02 0.00 2.55 -0.83 -0.84 0.07
C6 0.38 -1.64 0.72 0.04 -0.01 0.04 -0.96 -2.48 -1.76 0.04
C7 0.78 -2.69 -0.09 -0.02 -0.10 -0.02 -0.01 9.95 4.99 0.55
C8 1.60 -1.36 -0.05 -0.01 -0.04 0.01 1.30 0.89 -1.01 0.03
C9 1.64 -0.28 -1.24 0.04 0.10 -0.03 -6.01 -4.65 1.81 0.38
C10 2.71 0.38 -1.53 -0.03 0.02 0.01 5.42 1.83 0.03 0.06
C11 2.75 1.25 -2.60 0.00 0.00 0.01 -0.65 0.78 -0.69 0.00
C12 1.58 1.45 -3.33 -0.02 0.02 0.05 1.34 0.69 -1.16 0.04
N13 1.51 2.35 -4.37 -0.08 -0.03 0.05 3.18 1.94 -2.25 0.21
C14 0.45 0.74 -3.09 -0.01 0.03 -0.03 -0.25 -1.19 1.27 0.04
C15 0.46 -0.14 -2.08 0.00 0.04 -0.09 0.13 -2.38 3.68 0.21
C16 -1.77 -1.80 1.95 -0.01 -0.03 -0.04 0.38 4.07 1.74 0.10
C17 -2.62 -1.15 2.86 0.08 0.03 0.05 -3.54 -3.08 -0.41 0.20
H18 -4.08 0.14 4.55 0.00 0.02 -0.01 0.85 1.24 -1.11 -0.02
H19 -3.22 1.61 4.57 0.01 0.06 0.05 0.15 -1.15 -1.22 0.06
H20 -1.31 1.98 3.09 0.04 0.07 0.02 -0.56 -2.52 -0.58 0.11
H21 0.26 0.85 1.65 -0.08 -0.01 0.05 3.03 1.99 -1.13 0.16
H22 0.74 -3.54 -0.51 0.04 0.02 0.01 -0.51 -5.98 -2.86 0.08
H23 2.57 -1.39 0.51 0.02 -0.08 0.01 -0.66 0.17 -0.58 0.02
H24 3.65 0.22 -0.95 0.01 -0.01 0.00 -0.81 0.20 -0.40 0.01
H25 3.62 1.82 -2.87 -0.03 0.01 -0.03 0.30 0.07 0.04 0.00
H26 0.92 2.17 -5.17 0.02 -0.01 -0.04 -0.33 -0.47 0.54 0.01
H27 2.48 2.55 -4.80 -0.01 0.01 0.03 -2.04 -0.24 1.13 -0.03
H28 -0.39 0.81 -3.67 0.06 -0.04 -0.03 -1.70 0.52 -1.42 0.04
H29 -0.42 -0.77 -1.74 0.03 -0.04 0.02 1.11 1.03 -0.92 0.01
H30 -1.95 -2.77 1.70 -0.07 0.03 0.02 -0.16 -2.28 -0.81 0.04
H31 -3.57 -1.73 3.11 -0.01 0.02 -0.03 1.23 0.55 0.04 0.00

Sum of the work: 2.91 eV. Energy above the relaxed shape: 2.85 eV

O=C(Cl)C(=O)C1CCC1

atom x y z dx dy dz Fx Fy Fz work
O1 0.99 -2.39 1.24 -0.01 0.01 -0.01 0.14 -0.21 0.16 0.00
C2 1.61 -1.98 0.31 0.00 0.00 -0.01 -0.60 0.12 0.28 0.00
Cl3 3.21 -2.52 -0.09 -0.01 0.02 0.00 0.07 -0.02 -0.02 0.00
C4 1.03 -0.91 -0.61 -0.03 -0.02 0.02 3.05 0.90 -3.63 0.09
O5 1.71 -0.57 -1.61 0.01 -0.04 -0.03 -2.06 -0.78 2.72 0.04
C6 -0.26 -0.33 -0.25 0.00 0.01 -0.03 -0.41 -0.34 0.78 0.01
C7 -0.86 0.86 -1.04 0.00 0.05 0.00 -0.32 -1.85 -0.70 0.05
C8 -1.28 1.45 0.26 0.00 -0.03 -0.03 -0.10 2.78 1.16 0.06
C9 -0.24 0.60 1.01 0.01 0.00 -0.01 -1.34 -0.85 0.65 0.01
H10 -0.95 -1.15 -0.02 0.02 0.01 0.03 -0.12 0.25 -0.28 0.00
H11 -1.63 0.57 -1.76 0.00 0.00 0.00 0.11 0.23 0.03 0.00
H12 -0.06 1.36 -1.55 0.01 -0.01 -0.01 0.41 0.52 -0.25 0.00
H13 -1.14 2.60 0.34 0.04 0.04 -0.03 -0.36 -1.75 0.04 0.04
H14 -2.30 1.20 0.55 0.00 0.00 -0.02 0.26 0.06 -0.14 0.00
H15 -0.51 0.15 1.99 0.01 -0.01 0.01 0.09 0.25 -0.82 0.00
H16 0.69 1.08 1.13 -0.02 -0.03 0.01 1.16 0.71 0.01 0.02

Sum of the work: 0.33 eV. Energy above the relaxed shape: 0.34 eV